Electron affinities of radicals (calculated, gas phase, 298.15 K, ±0.6 kcal/mol)

radical: anion, electron affinity (kcal/mol)
- CNc1ccc(C[N]CCC2CCC(C(C)(C)C)C2)cc1: CNc1ccc(C[N-]CCC2CCC(C(C)(C)C)C2)cc1, 25.4
- CN(C)CC(C[CH]C(N)=O)C(C)(C)C: CN(C)CC(C[CH-]C(N)=O)C(C)(C)C, 35.6
- C=C[C](CC(C)C=C)C(N)=O: C=C[C-](CC(C)C=C)C(N)=O, 38.5
- CS(=O)(=O)[C]1CC(O)CO1: CS(=O)(=O)[C-]1CC(O)CO1, 41.0
- C[N]c1ccc(CNCCC2CCC(C(C)(C)C)C2)cc1: C[N-]c1ccc(CNCCC2CCC(C(C)(C)C)C2)cc1, 42.0
- [CH2]S(=O)(=O)C1CC(O)CO1: [CH2-]S(=O)(=O)C1CC(O)CO1, 59.3
- CS(=O)(=O)C1CC([O])CO1: CS(=O)(=O)C1CC([O-])CO1, 60.3
- CN(C)CC(CCC([NH])=O)C(C)(C)C: CN(C)CC(CCC([NH-])=O)C(C)(C)C, 65.9
- C=CC(C)CC(C=C)C([NH])=O: C=CC(C)CC(C=C)C([NH-])=O, 70.7
- [C]#Cc1cccc(Cc2ccccc2)n1: [C-]#Cc1cccc(Cc2ccccc2)n1, 78.5
- NCc1cccc(C([O])=O)c1C=O: NCc1cccc(C(=O)[O-])c1C=O, 94.5